**Conformers (calculated, isolated molecules, atoms numbered as in the SMILES, hydrogens last, ±0.1 kcal/mol)**

NC[C@H](C=O)[C@@H](C/C=N\O)c1nnn(C(F)(F)F)n1

conformer	shape	ΔE (kcal/mol)
1	H20-N1-C2-C3 67°; N1-C2-C3-C4 70°; C2-C3-C4-O5 -107°; C2-C3-C6-C7 -172°; C3-C6-C7-C8 -167°	0.00
2	H20-N1-C2-C3 75°; N1-C2-C3-C4 62°; C2-C3-C4-O5 -129°; C2-C3-C6-C7 -165°; C3-C6-C7-C8 -175°	0.41
3	H20-N1-C2-C3 169°; N1-C2-C3-C4 -68°; C2-C3-C4-O5 -113°; C2-C3-C6-C7 -174°; C3-C6-C7-C8 -171°	0.71
4	H20-N1-C2-C3 170°; N1-C2-C3-C4 -73°; C2-C3-C4-O5 -165°; C2-C3-C6-C7 -72°; C3-C6-C7-C8 -63°	0.74
5	H20-N1-C2-C3 167°; N1-C2-C3-C4 68°; C2-C3-C4-O5 -3°; C2-C3-C6-C7 91°; C3-C6-C7-C8 -168°	1.09

C[S@](=O)/C=C/C=C/C=C\C(F)F

conformer	shape	ΔE (kcal/mol)
1	C1-S2-C4-C5 119°; C4-C5-C6-C7 178°; C6-C7-C8-C9 179°; C8-C9-C10-F11 122°	0.00
2	C1-S2-C4-C5 119°; C4-C5-C6-C7 179°; C6-C7-C8-C9 39°; C8-C9-C10-F11 145°	1.69
3	C1-S2-C4-C5 118°; C4-C5-C6-C7 179°; C6-C7-C8-C9 -38°; C8-C9-C10-F11 -147°	1.70
4	C1-S2-C4-C5 -120°; C4-C5-C6-C7 -178°; C6-C7-C8-C9 -179°; C8-C9-C10-F11 117°	1.83

C[S@](=O)/C=C/C=C\C=C/C(F)F

conformer	shape	ΔE (kcal/mol)
1	C1-S2-C4-C5 119°; C4-C5-C6-C7 179°; C6-C7-C8-C9 180°; C8-C9-C10-F11 -124°	0.00
2	C1-S2-C4-C5 119°; C4-C5-C6-C7 -180°; C6-C7-C8-C9 179°; C8-C9-C10-F11 -112°	0.04
3	C1-S2-C4-C5 -123°; C4-C5-C6-C7 180°; C6-C7-C8-C9 178°; C8-C9-C10-F11 -122°	2.16
4	C1-S2-C4-C5 -123°; C4-C5-C6-C7 -179°; C6-C7-C8-C9 178°; C8-C9-C10-F11 133°	2.20
5	C1-S2-C4-C5 -106°; C4-C5-C6-C7 -167°; C6-C7-C8-C9 54°; C8-C9-C10-F11 -115°	3.06

C[S@](=O)/C=C/C=C\C=C\C(F)F

conformer	shape	ΔE (kcal/mol)
1	C1-S2-C4-C5 118°; C4-C5-C6-C7 180°; C6-C7-C8-C9 179°; C8-C9-C10-F11 120°	0.00
2	C1-S2-C4-C5 118°; C4-C5-C6-C7 179°; C6-C7-C8-C9 179°; C8-C9-C10-F11 -10°	0.88
3	C1-S2-C4-C5 -120°; C4-C5-C6-C7 -179°; C6-C7-C8-C9 178°; C8-C9-C10-F11 -124°	2.24
4	C1-S2-C4-C5 -120°; C4-C5-C6-C7 -177°; C6-C7-C8-C9 179°; C8-C9-C10-F11 122°	2.57
5	C1-S2-C4-C5 118°; C4-C5-C6-C7 40°; C6-C7-C8-C9 -172°; C8-C9-C10-F11 -127°	3.31

C[C@@H]1CC[C@H](c2cccs2)CC1

conformer	shape	ΔE (kcal/mol)
1	C4-C5-C6-C7 118°; C1 on C2 axial; C6 on C5 equatorial	0.00
2	C4-C5-C6-C7 110°	4.66
3	C4-C5-C6-C7 117°	5.01
4	C4-C5-C6-C7 -39°	5.42

CP(C)C[C@H](CO)S(C)(=O)=O

conformer	shape	ΔE (kcal/mol)
1	C1-P2-C4-C5 -162°; P2-C4-C5-C6 -63°; C4-C5-C6-O7 -50°; C5-C6-O7-H23 -56°; C4-C5-S8-C9 -164°; hydrogen bond O7-H···O11 2.02 Å	0.00
2	C1-P2-C4-C5 -175°; P2-C4-C5-C6 -74°; C4-C5-C6-O7 164°; C5-C6-O7-H23 55°; C4-C5-S8-C9 55°; hydrogen bond O7-H···O11 2.00 Å	0.48
3	C1-P2-C4-C5 170°; P2-C4-C5-C6 -112°; C4-C5-C6-O7 162°; C5-C6-O7-H23 61°; C4-C5-S8-C9 -74°; hydrogen bond O7-H···O10 2.03 Å	1.25
4	C1-P2-C4-C5 -76°; P2-C4-C5-C6 -59°; C4-C5-C6-O7 82°; C5-C6-O7-H23 -73°; C4-C5-S8-C9 -169°	1.36
5	C1-P2-C4-C5 -61°; P2-C4-C5-C6 -97°; C4-C5-C6-O7 163°; C5-C6-O7-H23 55°; C4-C5-S8-C9 57°; hydrogen bond O7-H···O10 2.01 Å	1.54